Geometry, computed (gas phase, Å, at the energy minimum):

21
C6H11NO2Si
H -0.9988 -0.1096 -2.1522
H 1.4760 1.6242 2.2590
H 0.6729 -3.3559 -2.0691
Si -0.5855 -1.3779 -2.7775
H 1.5755 1.4951 0.4975
H -0.7229 2.6019 0.3342
H 0.3230 3.5768 3.0450
O -0.3715 -1.8273 0.6734
C 0.8921 1.4905 1.3469
H -0.4443 -0.0877 2.2233
C 0.2092 0.1616 1.3914
C -0.3227 -2.7542 -0.3407
O -0.9368 -3.7682 -0.1698
H -1.0095 4.3373 2.0152
C 0.4381 -2.4127 -1.5792
H -1.7814 -2.1381 -3.1802
C -0.1091 2.6045 1.2277
H 1.3497 -1.8663 -1.3544
N 0.3789 -0.6538 0.4289
H 0.2437 -1.0951 -3.9637
C -0.2765 3.5549 2.1445
SMILES: C=CC/C=N/OC(=O)C[SiH3]

21
C6H11NO2Si
H -1.4845 0.1431 2.0412
H -2.8701 -1.4909 0.8953
H -4.4664 -0.3664 -0.5023
C 1.9688 -0.7777 -0.3615
N 0.1723 -0.2039 1.0341
H 3.8145 -0.2409 0.4430
H 2.4568 -0.0094 1.5802
C -1.9872 -1.2114 0.3229
Si 2.6854 1.9038 0.0663
H 3.4024 2.6870 1.0894
C 2.7805 0.0823 0.5476
O 2.3852 -1.3452 -1.3306
O 0.6225 -0.9105 -0.1065
C -2.3974 -0.4318 -0.8959
H 1.2844 2.3499 -0.0116
C -3.6554 -0.0883 -1.1626
H -1.4613 -2.1169 0.0217
H 3.3331 2.0946 -1.2434
C -1.0796 -0.3928 1.1916
H -3.9067 0.4715 -2.0512
H -1.5974 -0.1462 -1.5678
SMILES: C=CC/C=N\OC(=O)C[SiH3]